Isomers, calculated (isolated molecules, 298.15 K)

C10H17NO3 (±0.6 kcal/mol):

isomer: enthalpy above the lowest of these (kcal/mol)
- CC[C@@H]1CC[C@@H](C(N)=O)[C@H](C(=O)O)C1: 0.0
- CC(=O)N[C@@H]1CCCC[C@H]1OC(C)=O: 8.0
- COC(=O)[C@@H]1CCCC[C@@H]1NC(C)=O: 14.0
- CO[C@@H]1CC[C@H](NC(C)=O)[C@H](C=O)C1: 36.4

C10H13NO4 (±0.2 kcal/mol):

- CC(=O)O[C@@H](O)[C@@H](O)Cc1ccncc1: 0.0
- CC(=O)O[C@@H](O)[C@H](O)Cc1ccncc1: 0.1

C11H16FN3O3S3 (±0.3 kcal/mol):

- CS[C@@H]1CSC[C@@H](OCN(O)c2ncc[nH]2)[C@@]1(F)SC=O: 0.0
- CS[C@@H]1CSC[C@H](OCN(O)c2ncc[nH]2)[C@]1(F)SC=O: 2.7
- CS[C@@H]1CSC[C@H](OCN(O)c2ncc[nH]2)[C@@]1(F)SC=O: 3.1
- CS[C@@H]1CSC[C@@H](OCN(O)c2ncc[nH]2)[C@]1(F)SC=O: 6.5

C4H12O2Si (±0.3 kcal/mol):

- CC[SiH2]OCCO: 0.0
- COCCO[SiH2]C: 7.2
- COCCOC[SiH3]: 54.3
- C[Si](C)(C)COO: 58.5

C17H30N2O (±0.3 kcal/mol):

- CC1(OC[C@@H]2CCCC[C@H]3[C@@H]4CNCC[C@@H]4N[C@@H]23)CC1: 0.0
- CC1(OC[C@@H]2CCCC[C@@H]3[C@H]4CNCC[C@H]4N[C@H]23)CC1: 3.1
- CC1(OC[C@@H]2CCCC[C@@H]3[C@@H]4CNCC[C@H]4N[C@H]23)CC1: 4.9
- CC1(OC[C@@H]2CCCC[C@@H]3[C@@H]4CNCC[C@@H]4N[C@H]23)CC1: 7.8

C9H8N6O (±0.3 kcal/mol):

- CC(=O)c1cc(/C=C\c2nnn[nH]2)ncn1: 0.0
- CC(=O)c1cc(/C=C/c2nnn[nH]2)ncn1: 2.2